## Computed isomers (gas phase, 298.15 K)

### C11H20N2S (±0.2 kcal/mol)

| isomer | relative enthalpy (kcal/mol) |
| --- | --- |
| C1CC[C@]23CSCC[C@H]2NCN[C@@H]3C1 | 4.4 |
| C1CC[C@]23CSCC[C@H]2NCN[C@H]3C1 | 0.0 |
| C1CC[C@]23CSCC[C@@H]2NCN[C@H]3C1 | 13.7 |
| C1CC[C@]23CSCC[C@@H]2NCN[C@@H]3C1 | 6.7 |

### C7H5N3O2S2 (±0.6 kcal/mol)

| isomer | relative enthalpy (kcal/mol) |
| --- | --- |
| CSc1c([N+](=O)[O-])sc2ccnnc12 | 57.8 |
| O=S(=O)(c1cnccn1)c1ccsn1 | 0.0 |

### C20H23NO (±0.3 kcal/mol)

| isomer | relative enthalpy (kcal/mol) |
| --- | --- |
| c1ccc2c(O[C@H]3CC[C@]45CC[C@H]4CCC[C@H]35)ccnc2c1 | 0.0 |
| c1ccc2c(O[C@H]3CC[C@@]45CC[C@H]4CCC[C@H]35)ccnc2c1 | 37.3 |
| c1ccc2c(O[C@H]3CC[C@]45CC[C@H]4CCC[C@@H]35)ccnc2c1 | 5.2 |
| c1ccc2c(O[C@H]3CC[C@]45CC[C@@H]4CCC[C@@H]35)ccnc2c1 | 36.9 |

### C14H21N (±0.2 kcal/mol)

| isomer | relative enthalpy (kcal/mol) |
| --- | --- |
| CC(C)[C@@H]1CC[C@@H](c2ccncc2)CC1 | 0.0 |
| CC(C)[C@@H]1CC[C@H](c2ccncc2)CC1 | 1.4 |

### C14H16O (±0.2 kcal/mol)

| isomer | relative enthalpy (kcal/mol) |
| --- | --- |
| CC(=O)C/C=C/C=C\c1ccc(C)cc1 | 2.4 |
| CC(=O)C/C=C\C=C/c1ccc(C)cc1 | 3.2 |
| CC(=O)C/C=C/C=C/c1ccc(C)cc1 | 0.0 |
| CC(=O)C/C=C\C=C\c1ccc(C)cc1 | 0.6 |

### C12H17N3O2 (±0.3 kcal/mol)

| isomer | relative enthalpy (kcal/mol) |
| --- | --- |
| CO/C(Cc1ccc(N)cc1)=N/CNC(C)=O | 0.0 |
| CO/C(Cc1ccc(N)cc1)=N\CNC(C)=O | 4.5 |